Distorted molecules, calculated positions (nm) and forces (kJ/mol/nm, ±9). Atoms in the order of the SMILES, hydrogens last

**C/N=C(\COC)OC**

Energy above the relaxed shape: 18.3 kJ/mol

atom,x (nm),y (nm),z (nm),Fx (kJ/mol/nm),Fy (kJ/mol/nm),Fz (kJ/mol/nm)
C1,-0.2074,-0.0066,0.0743,647,-321,-176
N2,-0.0651,0.0008,0.1145,-1668,-224,447
C3,0.0169,0.0500,0.0343,1730,-189,103
C4,-0.0013,0.0976,-0.1084,-23,804,326
O5,-0.0634,0.0033,-0.1917,-443,818,424
C6,0.0134,-0.1099,-0.2069,1683,-209,-245
O7,0.1497,0.0590,0.0719,-467,200,-515
C8,0.1822,0.0180,0.2055,127,423,-1352
H9,-0.2322,0.0629,-0.0057,-102,170,72
H10,-0.2271,-0.1065,0.0336,-11,143,244
H11,-0.2715,0.0101,0.1611,204,-14,-121
H12,0.0974,0.1289,-0.1458,-224,-202,-41
H13,-0.0658,0.1866,-0.1053,119,-281,-169
H14,0.1133,-0.0870,-0.2490,-383,40,-74
H15,-0.0382,-0.1751,-0.2715,-547,-686,-832
H16,0.0349,-0.1644,-0.1164,-209,-50,744
H17,0.2867,0.0402,0.2162,394,-31,44
H18,0.1254,0.0732,0.2746,-712,633,907
H19,0.1613,-0.0851,0.2166,-117,-1024,216

**NC(=O)N1C[C@H]1C(F)F**

Energy above the relaxed shape: 22.5 kJ/mol

atom,x (nm),y (nm),z (nm),Fx (kJ/mol/nm),Fy (kJ/mol/nm),Fz (kJ/mol/nm)
N1,0.0938,-0.1892,0.0933,868,-1195,608
C2,0.0424,-0.1609,-0.0279,-165,-759,-1299
O3,0.0675,-0.2240,-0.1298,-135,661,793
N4,-0.0489,-0.0524,-0.0243,-114,-672,238
C5,-0.0560,0.0309,-0.1413,-1221,259,-1499
C6,0.0074,0.0798,-0.0203,2142,971,845
C7,-0.0596,0.1703,0.0751,-417,1879,-954
F8,-0.0278,0.3047,0.0465,-386,-1309,-98
F9,-0.0196,0.1521,0.1989,772,-568,1424
H10,0.1468,-0.2783,0.1016,-781,1268,-121
H11,0.0478,-0.1529,0.1750,89,-26,-25
H12,-0.1570,0.0674,-0.1718,886,-412,462
H13,0.0073,0.0025,-0.2246,18,56,147
H14,0.1187,0.0925,-0.0157,-977,-331,-247
H15,-0.1663,0.1580,0.0746,-579,180,-274

**COC(C)(CCN)OC**

Energy above the relaxed shape: 17.1 kJ/mol

atom,x (nm),y (nm),z (nm),Fx (kJ/mol/nm),Fy (kJ/mol/nm),Fz (kJ/mol/nm)
C1,-0.1943,0.0933,0.1842,21,1,26
O2,-0.0660,0.0994,0.1245,-1,15,12
C3,-0.0311,-0.0114,0.0439,-1,-5,21
C4,-0.0404,-0.1425,0.1195,-12,-7,-7
C5,0.1109,0.0196,-0.0023,-3,20,-3
C6,0.1669,-0.0770,-0.1060,69,7,107
N7,0.2995,-0.0419,-0.1564,1923,-51,2093
O8,-0.1213,-0.0252,-0.0642,-17,-14,-18
C9,-0.1309,0.0875,-0.1494,-10,13,1
H10,-0.1959,0.0250,0.2694,1,8,-13
H11,-0.2164,0.1938,0.2192,-3,-15,-5
H12,-0.2701,0.0625,0.1121,-14,-1,-11
H13,0.0207,-0.1378,0.2094,6,-1,3
H14,-0.1436,-0.1631,0.1470,-4,4,-2
H15,-0.0059,-0.2243,0.0568,3,5,0
H16,0.1121,0.1212,-0.0423,2,-12,2
H17,0.1750,0.0207,0.0861,-1,-5,-7
H18,0.0990,-0.0834,-0.1911,20,13,-25
H19,0.1734,-0.1776,-0.0646,-8,14,1
H20,0.2975,0.0503,-0.1983,64,56,104
H21,0.3721,-0.0364,-0.0724,-2049,-39,-2279
H22,-0.2158,0.0694,-0.2147,11,-2,16
H23,-0.0414,0.0996,-0.2107,6,-2,-10
H24,-0.1474,0.1790,-0.0924,-2,-3,-5